Interaction energies, calculated (gas phase, molecules kept rigid in the shapes that they have in contact, zero with the same shapes far apart, ±0.004 eV):

OCCO and FF, O···F

distance (Å): interaction energy (eV)
2.19: 0.003
2.39: -0.061
2.59: -0.074
2.79: -0.068
2.99: -0.057
3.29: -0.041
3.59: -0.028
4.09: -0.015
4.59: -0.008
5.59: -0.002
6.59: -0.001
8.59: 0.000

CC(=S)Br and Clc1ccccc1, Br···C

3.37: -0.111
3.57: -0.197
3.77: -0.217
3.97: -0.206
4.17: -0.182
4.47: -0.143
4.77: -0.108
5.27: -0.066
5.77: -0.041
6.77: -0.018
7.77: -0.009
9.77: -0.004

C[O-] and CC(C)C, O···C

2.78: -0.371
2.98: -0.502
3.18: -0.533
3.38: -0.513
3.58: -0.469
3.88: -0.389
4.18: -0.311
4.68: -0.207
5.18: -0.136
6.18: -0.060
7.18: -0.027
9.18: -0.007

Br and Br, Br···Br

3.73: -0.031
3.93: -0.068
4.13: -0.076
4.33: -0.071
4.53: -0.062
4.83: -0.047
5.13: -0.034
5.63: -0.020
6.13: -0.012
7.13: -0.005
8.13: -0.002
10.13: -0.001

C=CCCCl and COC=O, Cl···C

3.22: -0.090
3.42: -0.166
3.62: -0.184
3.82: -0.174
4.02: -0.154
4.32: -0.121
4.62: -0.092
5.12: -0.057
5.62: -0.036
6.62: -0.015
7.62: -0.007
9.62: -0.002

COC(=S)C[SiH3] and c1ccccc1, Si···C

3.23: -0.102
3.43: -0.187
3.63: -0.207
3.83: -0.195
4.03: -0.171
4.33: -0.132
4.63: -0.098
5.13: -0.058
5.63: -0.036
6.63: -0.014
7.63: -0.006
9.63: -0.002